## Reaction enthalpies from bond strengths (computed, isolated molecules, 298.15 K, bond dissociation enthalpies in kcal/mol, from a machine-learned potential, ±0.4 kcal/mol)

C=C(Cl)C1CO1 + S → C=C(S)C1CO1 + Cl: ΔH -3.3 kcal/mol
  broken: C-Cl in C=C(Cl)C1CO1 94.1, S-H in S 90.9
  formed: C-S in C=C(S)C1CO1 85.3, Cl-H in Cl 103.0